Calculated deprotonation enthalpies (gas phase, 298.15 K, ±0.6 kcal/mol)

**C=NOC(=O)Cc1cccs1**

ion formed: atom | deprotonation enthalpy (kcal/mol)
C=NOC(=O)[CH-]c1cccs1: C | 345.7

**CC#CC=NOC(=O)CB(O)O**

CC#CC=NOC(=O)[CH-]B(O)O: C | 345.3
CC#CC=NOC(=O)CB([O-])O: O | 352.7

**CC#CC=NOC(=O)C[SiH3]**

CC#CC=NOC(=O)[CH-][SiH3]: C | 350.8

**CC#CC=NOC(=O)Cc1ccc(C)cc1**

CC#CC=NOC(=O)[CH-]c1ccc(C)cc1: C | 349.1

**CC#CC=NOC(=O)Cc1ccc(Cl)cc1**

CC#CC=NOC(=O)[CH-]c1ccc(Cl)cc1: C | 344.0

**CC(=O)C=NOC(=O)CB(O)O**

CC(=O)C=NOC(=O)[CH-]B(O)O: C | 337.6
[CH2-]C(=O)C=NOC(=O)CB(O)O: C | 340.5
CC(=O)C=NOC(=O)CB([O-])O: O | 350.5

**CC(=O)C=NOC(=O)Cc1ccco1**

CC(=O)C=NOC(=O)[CH-]c1ccco1: C | 338.8
[CH2-]C(=O)C=NOC(=O)Cc1ccco1: C | 350.4

**CC(=O)C=NOC(=O)Cc1cccs1**

CC(=O)C=NOC(=O)[CH-]c1cccs1: C | 337.8
[CH2-]C(=O)C=NOC(=O)Cc1cccs1: C | 350.4

**CC(=O)CC(=O)ON=CC#N**

CC(=O)[CH-]C(=O)ON=CC#N: C | 328.9
[CH2-]C(=O)CC(=O)ON=CC#N: C | 353.0

**CC(=O)CC=NOC(=O)CCC(=O)O**

CC(=O)CC=NOC(=O)CCC(=O)[O-]: O | 331.3
CC(=O)[CH-]C=NOC(=O)CCC(=O)O: C | 335.1
CC(=O)CC=NOC(=O)[CH-]CC(=O)O: C | 345.2
CC(=O)CC=NOC(=O)C[CH-]C(=O)O: C | 362.1

**CC(=O)CC=NOC(C)=O**

CC(=O)[CH-]C=NOC(C)=O: C | 334.0
[CH2-]C(=O)CC=NOC(C)=O: C | 354.6
[CH2-]C(=O)ON=CCC(C)=O: C | 361.5

**CC(=O)CCC(=O)ON=COC(F)(F)F**

CC(=O)[CH-]CC(=O)ON=COC(F)(F)F: C | 351.3
CC(=O)C[CH-]C(=O)ON=COC(F)(F)F: C | 353.3
[CH2-]C(=O)CCC(=O)ON=COC(F)(F)F: C | 355.9